**Conformers of Fc1ccc(CS)cc1 (computed, isolated molecules, atoms numbered as in the SMILES, hydrogens last, ±0.004 eV)**

| conformer | shape | energy above the lowest (eV) |
| --- | --- | --- |
| 1 | C4-C5-C6-S7 71°; C5-C6-S7-H14 53° | 0.000 |
| 2 | C4-C5-C6-S7 88°; C5-C6-S7-H14 180° | 0.021 |